Calculated vibrations of CN(C)CC=C=CCC#N, C8H12N2 (gas phase, harmonic)

Vibrational wavenumbers, cm⁻¹: 23, 42, 65, 114, 164, 203, 224, 256, 276, 334, 358, 383, 389, 458, 502, 561, 575, 740, 866, 878, 918, 938, 974, 1039, 1051, 1068, 1093, 1123, 1150, 1184, 1213, 1227, 1276, 1306, 1310, 1340, 1391, 1442, 1463, 1472, 1474, 1491, 1494, 1505, 1508, 1518, 2033, 2298, 2940, 2943, 2948, 3060, 3061, 3079, 3086, 3118, 3127, 3133, 3156, 3166
Zero-point energy: 116.5 kcal/mol
Entropy at 298.15 K (vibrations below 60 cm^-1 counted as 60): 443.6 J/(mol K)
Rotational constants (GHz): 2.474, 0.529, 0.478